Vibrations (calculated, isolated molecules, harmonic)

**BrC/C=C\CCc1ccccc1, C11H13Br**

Frequencies (harmonic, cm-1): 27, 38, 52, 76, 119, 148, 252, 286, 338, 358, 412, 468, 504, 531, 575, 629, 643, 713, 762, 779, 781, 855, 862, 882, 923, 962, 987, 988, 1005, 1007, 1019, 1033, 1050, 1074, 1106, 1150, 1173, 1199, 1206, 1229, 1236, 1244, 1287, 1326, 1345, 1366, 1368, 1434, 1483, 1488, 1495, 1509, 1533, 1632, 1653, 1703, 3041, 3046, 3087, 3095, 3115, 3145, 3165, 3171, 3176, 3187, 3192, 3195, 3207
Zero-point energy: 131.7 kcal/mol
Entropy at 298.15 K (vibrations below 60 cm^-1 counted as 60): 461.4 J/(mol K)
Rotational constants (GHz): 0.986, 0.383, 0.322

**C#CC/C=C/CC(C)(C)C, C10H16**

Frequencies (harmonic, cm-1): 32, 58, 74, 128, 194, 222, 262, 270, 277, 292, 316, 328, 347, 377, 410, 445, 500, 644, 651, 668, 734, 791, 865, 915, 934, 951, 953, 961, 968, 1002, 1026, 1052, 1069, 1113, 1187, 1235, 1241, 1282, 1295, 1329, 1340, 1350, 1378, 1401, 1402, 1428, 1475, 1480, 1486, 1492, 1493, 1511, 1514, 1524, 1725, 2178, 3010, 3021, 3023, 3028, 3032, 3058, 3062, 3095, 3097, 3100, 3102, 3108, 3112, 3144, 3158, 3464
Zero-point energy: 144.7 kcal/mol
Entropy at 298.15 K (vibrations below 60 cm^-1 counted as 60): 450.8 J/(mol K)
Rotational constants (GHz): 2.537, 0.607, 0.558

**C#CC/C=C/CC(C)=O, C8H10O**

Frequencies (harmonic, cm-1): 22, 45, 76, 110, 132, 196, 263, 292, 325, 368, 402, 528, 583, 649, 656, 670, 753, 827, 861, 907, 966, 985, 1006, 1041, 1064, 1108, 1173, 1241, 1265, 1287, 1329, 1338, 1371, 1394, 1470, 1474, 1479, 1486, 1721, 1776, 2181, 3034, 3043, 3048, 3064, 3112, 3115, 3146, 3163, 3166, 3463
Zero-point energy: 97.5 kcal/mol
Entropy at 298.15 K (vibrations below 60 cm^-1 counted as 60): 424.5 J/(mol K)
Rotational constants (GHz): 2.991, 0.738, 0.681

**C#CC/C=C\CC(C)=O, C8H10O**

Frequencies (harmonic, cm-1): 36, 39, 51, 131, 139, 207, 246, 323, 370, 398, 515, 520, 556, 614, 650, 654, 728, 826, 896, 919, 957, 963, 1007, 1023, 1046, 1104, 1177, 1231, 1266, 1288, 1302, 1323, 1396, 1430, 1471, 1472, 1489, 1492, 1708, 1776, 2176, 3040, 3048, 3067, 3102, 3112, 3126, 3158, 3164, 3178, 3463
Zero-point energy: 97.7 kcal/mol
Entropy at 298.15 K (vibrations below 60 cm^-1 counted as 60): 421.0 J/(mol K)
Rotational constants (GHz): 2.750, 0.929, 0.755

**C#CC/C=C/CC=[N+]=[N-], C7H8N2**

Frequencies (harmonic, cm-1): 24, 49, 82, 130, 196, 208, 280, 323, 337, 390, 426, 540, 632, 645, 653, 664, 766, 872, 901, 966, 992, 1006, 1065, 1093, 1204, 1219, 1241, 1298, 1335, 1339, 1373, 1407, 1474, 1488, 1726, 2121, 2180, 3020, 3035, 3066, 3082, 3146, 3164, 3250, 3464
Zero-point energy: 82.7 kcal/mol
Entropy at 298.15 K (vibrations below 60 cm^-1 counted as 60): 414.4 J/(mol K)
Rotational constants (GHz): 2.732, 0.821, 0.764

**C#CC/C=C\CC=[N+]=[N-], C7H8N2**

Frequencies (harmonic, cm-1): 28, 39, 56, 115, 176, 262, 301, 329, 363, 434, 521, 538, 557, 640, 644, 655, 774, 873, 926, 940, 989, 1002, 1028, 1090, 1198, 1208, 1253, 1284, 1314, 1327, 1404, 1437, 1470, 1510, 1710, 2119, 2177, 3032, 3039, 3093, 3097, 3160, 3180, 3248, 3464
Zero-point energy: 82.9 kcal/mol
Entropy at 298.15 K (vibrations below 60 cm^-1 counted as 60): 414.1 J/(mol K)
Rotational constants (GHz): 3.243, 0.861, 0.761